## Effects of one substituent, calculated (isolated molecules, 298.15 K, ±2 kJ/mol)

### Bond dissociation enthalpy

substituent    molecule                        product                                bond dissociation enthalpy (kJ/mol)
dimethylamino  CN(C)c1cc(C(N)=O)n[nH]1         CN(C)C1=CC(C(N)=O)=N[N]1 + [H]         360
hydroxy        NC(=O)c1cc(O)[nH]n1             NC(=O)C1=N[N]C(O)=C1 + [H]             400
methoxy        COc1cc(C(N)=O)n[nH]1            COC1=CC(C(N)=O)=N[N]1 + [H]            402
methylthio     CSc1cc(C(N)=O)n[nH]1            CSC1=CC(C(N)=O)=N[N]1 + [H]            404
ethyl          CCc1cc(C(N)=O)n[nH]1            CCC1=CC(C(N)=O)=N[N]1 + [H]            440
methoxymethyl  COCc1cc(C(N)=O)n[nH]1           COCC1=CC(C(N)=O)=N[N]1 + [H]           458
formyl         NC(=O)c1cc(C=O)[nH]n1           NC(=O)C1=N[N]C(C=O)=C1 + [H]           467
nitro          NC(=O)c1cc([N+](=O)[O-])[nH]n1  NC(=O)C1=N[N]C([N+](=O)[O-])=C1 + [H]  472

substituent  molecule                         product                                   bond dissociation enthalpy (kJ/mol)
acetamido    CC(=O)NCC(=O)CC(=O)N=[N+]=[N-]   CC(=O)N[CH]C(=O)CC(=O)N=[N+]=[N-] + [H]   339
methoxy      COCC(=O)CC(=O)N=[N+]=[N-]        CO[CH]C(=O)CC(=O)N=[N+]=[N-] + [H]        354
formyl       [N-]=[N+]=NC(=O)CC(=O)CC=O       [N-]=[N+]=NC(=O)CC(=O)[CH]C=O + [H]       378
cyano        N#CCC(=O)CC(=O)N=[N+]=[N-]       N#C[CH]C(=O)CC(=O)N=[N+]=[N-] + [H]       378
isopropyl    CC(C)CC(=O)CC(=O)N=[N+]=[N-]     CC(C)[CH]C(=O)CC(=O)N=[N+]=[N-] + [H]     384
tert-butyl   CC(C)(C)CC(=O)CC(=O)N=[N+]=[N-]  CC(C)(C)[CH]C(=O)CC(=O)N=[N+]=[N-] + [H]  386
carbamoyl    [N-]=[N+]=NC(=O)CC(=O)CC(N)=O    [N-]=[N+]=NC(=O)CC(=O)[CH]C(N)=O + [H]    386
H            CC(=O)CC(=O)N=[N+]=[N-]          [CH2]C(=O)CC(=O)N=[N+]=[N-] + [H]         403

### Hydration of the carbonyl group with O

substituent        molecule                  product                     reaction enthalpy (kJ/mol)
methoxycarbonyl    COC(=O)C(=O)C(=O)OC       COC(=O)C(O)(O)C(=O)OC       -68
carboxymethyl      COC(=O)C(=O)CC(=O)O       COC(=O)C(O)(O)CC(=O)O       -50
oxiranyl           COC(=O)C(=O)C1CO1         COC(=O)C(O)(O)C1CO1         -49
H                  COC(=O)C=O                COC(=O)C(O)O                -48
dihydroxyboryl     COC(=O)C(=O)B(O)O         COC(=O)C(O)(O)B(O)O         -39
4-chlorophenyl     COC(=O)C(=O)c1ccc(Cl)cc1  COC(=O)C(O)(O)c1ccc(Cl)cc1  -33
dimethylphosphino  COC(=O)C(=O)P(C)C         COC(=O)C(O)(O)P(C)C         -31
4-methylphenyl     COC(=O)C(=O)c1ccc(C)cc1   COC(=O)C(O)(O)c1ccc(C)cc1   -30